## Computed conformers of COc1ccc([C@@H](C=O)CCC#N)cc1 (gas phase, atoms numbered as in the SMILES, hydrogens last, machine-learned potential, ±0.4 kJ/mol)

conformer: shape | energy above the lowest (kJ/mol)
1: C1-O2-C3-C4 179°; C5-C6-C7-C8 -56°; C6-C7-C8-O9 119°; C6-C7-C10-C11 56°; C7-C10-C11-C12 56° | 0.00
2: C1-O2-C3-C4 179°; C5-C6-C7-C8 125°; C6-C7-C8-O9 117°; C6-C7-C10-C11 57°; C7-C10-C11-C12 56° | 0.77
3: C1-O2-C3-C4 180°; C5-C6-C7-C8 125°; C6-C7-C8-O9 115°; C6-C7-C10-C11 173°; C7-C10-C11-C12 -58° | 2.66
4: C1-O2-C3-C4 180°; C5-C6-C7-C8 119°; C6-C7-C8-O9 119°; C6-C7-C10-C11 60°; C7-C10-C11-C12 180° | 7.36